Conformers of C=CN1CCO[C@H](F)C1 (calculated, isolated molecules, atoms numbered as in the SMILES, hydrogens last, ±0.004 eV)

conformer: shape, energy above the lowest (eV)
- 1: C1-C2-N3-C4 -143°, 0.000
- 2: C1-C2-N3-C4 142°, 0.080
- 3: C1-C2-N3-C4 -8°, 0.134
- 4: C1-C2-N3-C4 -12°, 0.162
- 5: C1-C2-N3-C4 157°, 0.173